Conformers (calculated, isolated molecules, atoms numbered as in the SMILES, hydrogens last, machine-learned potential, ±0.1 kcal/mol)

**NNc1ccc(B(O)O)cc1**

conformer	shape	relative energy (kcal/mol)
1	H12-N1-N2-C3 -84°; N1-N2-C3-C4 24°; C5-C6-B7-O8 0°; C6-B7-O8-H17 180°; C6-B7-O9-H18 180°	0.00
2	H12-N1-N2-C3 148°; N1-N2-C3-C4 -23°; C5-C6-B7-O8 0°; C6-B7-O8-H17 180°; C6-B7-O9-H18 179°	1.32

**NNc1ccc(C#CC(=O)n2ncc3ccccc32)cc1**

conformer	shape	relative energy (kcal/mol)
1	H22-N1-N2-C3 -83°; N1-N2-C3-C4 -160°; C8-C9-N11-N12 0°	0.00
2	H22-N1-N2-C3 -36°; N1-N2-C3-C4 -22°; C8-C9-N11-N12 0°	0.01
3	H22-N1-N2-C3 -94°; N1-N2-C3-C4 -21°; C8-C9-N11-N12 0°	0.77
4	H22-N1-N2-C3 -95°; N1-N2-C3-C4 -21°; C8-C9-N11-N12 1°	0.78
5	H22-N1-N2-C3 145°; N1-N2-C3-C4 -21°; C8-C9-N11-N12 0°	0.80

**NNc1ccc(C(=O)O)c(OC(F)(F)F)n1**

conformer	shape	relative energy (kcal/mol)
1	H17-N1-N2-C3 -80°; N1-N2-C3-C4 -169°; C5-C6-C7-O8 2°; C6-C7-O9-H22 180°; C6-C10-O11-C12 178°	0.00
2	H17-N1-N2-C3 136°; N1-N2-C3-C4 -15°; C5-C6-C7-O8 -1°; C6-C7-O9-H22 -180°; C6-C10-O11-C12 -179°	0.72
3	H17-N1-N2-C3 -36°; N1-N2-C3-C4 169°; C5-C6-C7-O8 0°; C6-C7-O9-H22 0°; C6-C10-O11-C12 173°	0.87
4	H17-N1-N2-C3 136°; N1-N2-C3-C4 -15°; C5-C6-C7-O8 0°; C6-C7-O9-H22 0°; C6-C10-O11-C12 -173°	1.36

**NNc1ccc(C(F)(F)F)cc1**

conformer	shape	relative energy (kcal/mol)
1	H13-N1-N2-C3 -36°; N1-N2-C3-C4 160°; C5-C6-C7-F8 -32°	0.00
2	H13-N1-N2-C3 94°; N1-N2-C3-C4 21°; C5-C6-C7-F8 -23°	0.70

**NNc1ccc(C(N)=O)c(Br)c1**

conformer	shape	relative energy (kcal/mol)
1	H13-N1-N2-C3 -37°; N1-N2-C3-C4 161°; C5-C6-C7-N8 -148°; C6-C7-N8-H18 -14°	0.00
2	H13-N1-N2-C3 -36°; N1-N2-C3-C4 -23°; C5-C6-C7-N8 -147°; C6-C7-N8-H18 -14°	0.14
3	H13-N1-N2-C3 -95°; N1-N2-C3-C4 -22°; C5-C6-C7-N8 -145°; C6-C7-N8-H18 -15°	0.90
4	H13-N1-N2-C3 82°; N1-N2-C3-C4 160°; C5-C6-C7-N8 -47°; C6-C7-N8-H18 -174°	1.64
5	H13-N1-N2-C3 -145°; N1-N2-C3-C4 22°; C5-C6-C7-N8 -45°; C6-C7-N8-H18 -173°	2.37

**NNc1ccc(C(N)=O)nc1C(=O)N[C@H]1[C@@H](N)C[C@]1(Cl)OC(=O)O**

conformer	shape	relative energy (kcal/mol)
1	H25-N1-N2-C3 73°; N1-N2-C3-C4 -13°; C5-C6-C7-N8 176°; C6-C7-N8-H30 -180°; N10-C11-C12-O13 170°; hydrogen bond N2-H···O13 1.92 Å; hydrogen bond N14-H···O23 2.25 Å	0.00
2	H25-N1-N2-C3 71°; N1-N2-C3-C4 -12°; C5-C6-C7-N8 179°; C6-C7-N8-H30 -176°; N10-C11-C12-O13 175°; hydrogen bond N2-H···O13 1.89 Å	2.02
3	H25-N1-N2-C3 -108°; N1-N2-C3-C4 -13°; C5-C6-C7-N8 180°; C6-C7-N8-H30 0°; N10-C11-C12-O13 179°; hydrogen bond N2-H···O13 1.87 Å	3.57
4	H25-N1-N2-C3 -66°; N1-N2-C3-C4 6°; C5-C6-C7-N8 -179°; C6-C7-N8-H30 -179°; N10-C11-C12-O13 -176°; hydrogen bond N2-H···O13 1.89 Å	3.59
5	H25-N1-N2-C3 67°; N1-N2-C3-C4 -7°; C5-C6-C7-N8 179°; C6-C7-N8-H30 -176°; N10-C11-C12-O13 176°; hydrogen bond N2-H···O13 1.89 Å	4.24